Bonds broken and formed, computed (isolated molecules, 298.15 K, bond dissociation enthalpies in kJ/mol, ±2 kJ/mol):

CC(=O)C=NCN(C)C + hydrogen fluoride (F) → CN(C)CN=CF + acetaldehyde (CC=O); broken C-C in CC(=O)C=NCN(C)C 344.9, F-H in hydrogen fluoride (F) 570.3; formed C-F in CN(C)CN=CF 496.2, C-H in acetaldehyde (CC=O) 372.9; ΔH 915.2 - 869.1 = 46.1 kJ/mol

CC(=O)c1cnns1 + hydrogen chloride (Cl) → chloromethane (CCl) + O=Cc1cnns1; broken C-C in CC(=O)c1cnns1 363.2, Cl-H in hydrogen chloride (Cl) 431.1; formed C-Cl in chloromethane (CCl) 349.7, C-H in O=Cc1cnns1 380.8; ΔH 794.3 - 730.5 = 63.8 kJ/mol

C=C(C)CC(=O)N=CCC + ammonia (N) → C=C(C)CC(N)=O + CCC=N; broken C-N in C=C(C)CC(=O)N=CCC 320.1, N-H in ammonia (N) 448.6; formed C-N in C=C(C)CC(N)=O 415.1, N-H in CCC=N 373.2; ΔH 768.7 - 788.3 = -19.6 kJ/mol